Reaction enthalpies from bond strengths, computed (isolated molecules, 298.15 K, bond dissociation enthalpies in kJ/mol, machine-learned potential, ±2 kJ/mol)

CSc1ccc(Br)cc1 + [H][H] → CSc1ccccc1 + Br: ΔH -59 kJ/mol
  broken: C-Br in CSc1ccc(Br)cc1 342, H-H in [H][H] 435
  formed: C-H in CSc1ccccc1 471, Br-H in Br 365